Torsional profiles (calculated, isolated molecules, the rest relaxed at each angle, atoms numbered as in the SMILES, hydrogens last, machine-learned potential, ±0.1 kcal/mol)

C#CCS(C)(=O)=O:

C2-C3-S4-C5 angle (degrees): torsional energy (kcal/mol)
0: 2.7
30: 1.3
60: 0.0
90: 2.0
120: 4.4
150: 3.4
180: 2.2
210: 3.4
240: 4.4
270: 2.0
300: 0.0
330: 1.3

O=C1C[C@@H](Cc2ccccc2)C(=O)N1:

C4-C5-C6-C7 angle (degrees): torsional energy (kcal/mol)
0: 1.5
30: 2.1
60: 1.5
90: 0.2
120: 0.2
150: 1.1
180: 1.5
210: 2.1
240: 1.5
270: 0.3
300: 0.2
330: 1.1

C=C([C@@H]1CO1)[N+](=O)[O-]:

C1-C2-N6-O7 angle (degrees): torsional energy (kcal/mol)
0: 0.0
30: 0.7
60: 3.2
90: 4.7
120: 3.1
150: 1.0
180: 0.0
210: 0.7
240: 3.2
270: 4.7
300: 3.1
330: 1.0